Calculated conformers (isolated molecules, atoms numbered as in the SMILES, hydrogens last, machine-learned potential, ±0.1 kcal/mol):

**CP(C)/C=C\[C@@H]1C[C@@H]1c1ccco1**

conformer  shape                                                    ΔE (kcal/mol)
1          C1-P2-C4-C5 131°; C4-C5-C6-C7 -145°; C7-C8-C9-C10 21°    0.00
2          C1-P2-C4-C5 -126°; C4-C5-C6-C7 -146°; C7-C8-C9-C10 25°   0.01
3          C1-P2-C4-C5 -79°; C4-C5-C6-C7 -167°; C7-C8-C9-C10 167°   0.88
4          C1-P2-C4-C5 -178°; C4-C5-C6-C7 -170°; C7-C8-C9-C10 166°  0.89

**OCc1cc(S)cc(CO)c1**

conformer  shape                                                                                          ΔE (kcal/mol)
1          H12-O1-C2-C3 -57°; O1-C2-C3-C4 137°; C4-C5-S6-H16 -175°; C7-C8-C9-O10 39°; C8-C9-O10-H20 60°   0.00
2          H12-O1-C2-C3 -58°; O1-C2-C3-C4 139°; C4-C5-S6-H16 -175°; C7-C8-C9-O10 1°; C8-C9-O10-H20 -179°  0.70
3          H12-O1-C2-C3 -174°; O1-C2-C3-C4 -163°; C4-C5-S6-H16 -6°; C7-C8-C9-O10 35°; C8-C9-O10-H20 58°   1.05
4          H12-O1-C2-C3 -180°; O1-C2-C3-C4 -1°; C4-C5-S6-H16 2°; C7-C8-C9-O10 176°; C8-C9-O10-H20 178°    1.52
5          H12-O1-C2-C3 174°; O1-C2-C3-C4 -20°; C4-C5-S6-H16 177°; C7-C8-C9-O10 11°; C8-C9-O10-H20 -177°  1.87

**CC[C@@H](C)O[C@@H](COc1cn[nH]c1)C(=O)O**

conformer  shape                                                                                                                      ΔE (kcal/mol)
1          C1-C2-C3-C4 177°; C2-C3-O5-C6 112°; C3-O5-C6-C7 91°; O5-C6-C7-O8 -66°; C6-C7-O8-C9 -74°; hydrogen bond O16-H···O5 1.88 Å   0.00
2          C1-C2-C3-C4 67°; C2-C3-O5-C6 -65°; C3-O5-C6-C7 126°; O5-C6-C7-O8 -77°; C6-C7-O8-C9 -75°; hydrogen bond O16-H···O5 1.91 Å   0.43
3          C1-C2-C3-C4 61°; C2-C3-O5-C6 161°; C3-O5-C6-C7 131°; O5-C6-C7-O8 -72°; C6-C7-O8-C9 100°; hydrogen bond O16-H···O5 1.90 Å   0.95
4          C1-C2-C3-C4 60°; C2-C3-O5-C6 155°; C3-O5-C6-C7 152°; O5-C6-C7-O8 62°; C6-C7-O8-C9 180°; hydrogen bond O16-H···O5 1.98 Å    1.47
5          C1-C2-C3-C4 -62°; C2-C3-O5-C6 154°; C3-O5-C6-C7 151°; O5-C6-C7-O8 63°; C6-C7-O8-C9 -178°; hydrogen bond O16-H···O5 1.97 Å  1.97

**N#CN(C(=O)C(F)(F)n1nnc(B(O)OC(N)=O)n1)c1nnsn1**

conformer  shape                                                                                                                                ΔE (kcal/mol)
1          C2-N3-C4-O5 177°; N3-C4-C6-F7 57°; C4-C6-N9-N10 -17°; N11-C12-B13-O14 -3°; C12-B13-O14-H25 180°; hydrogen bond O14-H···O18 1.85 Å    0.00
2          C2-N3-C4-O5 165°; N3-C4-C6-F7 -49°; C4-C6-N9-N10 -168°; N11-C12-B13-O14 -2°; C12-B13-O14-H25 180°; hydrogen bond O14-H···O18 1.86 Å  0.13
3          C2-N3-C4-O5 5°; N3-C4-C6-F7 40°; C4-C6-N9-N10 164°; N11-C12-B13-O14 -178°; C12-B13-O14-H25 180°; hydrogen bond O14-H···O18 1.86 Å    0.17
4          C2-N3-C4-O5 -11°; N3-C4-C6-F7 54°; C4-C6-N9-N10 158°; N11-C12-B13-O14 25°; C12-B13-O14-H25 -178°                                     1.02

**NC(=O)c1cnccc1F**

conformer  shape                               ΔE (kcal/mol)
1          H11-N1-C2-O3 -1°; N1-C2-C4-C5 179°  0.00
2          H11-N1-C2-O3 -8°; N1-C2-C4-C5 41°   3.38

**CN(C)/C=C/C=C\C=C/c1cccs1**

conformer  shape                                                                      ΔE (kcal/mol)
1          C1-N2-C4-C5 151°; C4-C5-C6-C7 -179°; C6-C7-C8-C9 -173°; C8-C9-C10-C11 31°  0.00
2          C1-N2-C4-C5 -8°; C4-C5-C6-C7 -179°; C6-C7-C8-C9 -172°; C8-C9-C10-C11 30°   0.01
3          C1-N2-C4-C5 -10°; C4-C5-C6-C7 -173°; C6-C7-C8-C9 45°; C8-C9-C10-C11 20°    1.48